Tautomeric equilibria, calculated (isolated molecules, 298.15 K, ±0.5 kcal/mol)

| tautomer A | tautomer B | ΔH (A to B) (kcal/mol) | ΔG (A to B) (kcal/mol) |
| --- | --- | --- | --- |
| CC(O)=C1CC(C(C)C)C(=O)O1 | CC(=O)C1CC(C(C)C)C(=O)O1 | -8.1 | -8.3 |
| CC(O)=C1CC(C(C)C)=C(O)O1 | CC(=O)C1CC(C(C)C)C(=O)O1 | -32.1 | -31.1 |
| C=C(O)C1CC(C(C)C)=C(O)O1 | CC(=O)C1CC(C(C)C)C(=O)O1 | -34.7 | -34.6 |
| C=C(O)C1CC(C(C)C)C(=O)O1 | CC(=O)C1CC(C(C)C)C(=O)O1 | -11.1 | -11.6 |